# Bonds broken and formed (calculated, gas phase, 298.15 K, bond dissociation enthalpies in kJ/mol, ±2 kJ/mol)

CC(C)(C)CC(N)=S + S → NS + CC(C)(C)CC=S; broken N-C in CC(C)(C)CC(N)=S 405, S-H in S 380; formed N-S in NS 279, C-H in CC(C)(C)CC=S 379; ΔH 785 - 658 = 127 kJ/mol

CC(C)C(=S)CC(=O)O + ClCl → O=C(O)Cl + CC(C)C(=S)CCl; broken C-C in CC(C)C(=S)CC(=O)O 304, Cl-Cl in ClCl 242; formed C-Cl in O=C(O)Cl 352, C-Cl in CC(C)C(=S)CCl 268; ΔH 546 - 620 = -74 kJ/mol

CC(C)C(=S)CCCl + Cl → ClCl + CCC(=S)C(C)C; broken Cl-C in CC(C)C(=S)CCCl 352, Cl-H in Cl 431; formed Cl-Cl in ClCl 242, C-H in CCC(=S)C(C)C 423; ΔH 783 - 665 = 118 kJ/mol

CC(C)CC(O)=S + S → OC(=S)CS + CCC; broken C-C in CC(C)CC(O)=S 321, S-H in S 380; formed C-S in OC(=S)CS 258, C-H in CCC 412; ΔH 701 - 670 = 31 kJ/mol

CC(C)CC=S + ClCl → CC(CCl)CC=S + Cl; broken C-H in CC(C)CC=S 426, Cl-Cl in ClCl 242; formed C-Cl in CC(CCl)CC=S 357, H-Cl in Cl 431; ΔH 668 - 788 = -120 kJ/mol

CC(F)=S + ClCl → FC(=S)CCl + Cl; broken C-H in CC(F)=S 368, Cl-Cl in ClCl 242; formed C-Cl in FC(=S)CCl 273, H-Cl in Cl 431; ΔH 610 - 704 = -94 kJ/mol